Distorted molecules: computed positions (Å), displacements from the relaxed shape (Å), forces (eV/Å, ±0.009) and work on the way back, half of force times distance (eV); atoms in the order of the SMILES, hydrogens last

CP(C)CC(=O)CBr

18
positions, displacements, forces, work
C -0.820 1.801 -0.762 0.000 0.000 0.000 -0.101 0.157 0.047 0.000
P -0.730 0.572 0.594 0.000 0.000 0.000 0.256 -0.640 -0.837 0.000
C -2.405 -0.161 0.463 0.000 0.000 0.000 -0.138 0.092 0.052 0.000
C 0.168 -0.781 -0.413 -0.045 -0.015 -0.121 3.423 0.321 8.761 0.609
C 1.661 -0.377 -0.344 0.000 0.000 0.000 -1.094 -0.166 -1.143 0.000
O 2.139 0.236 -1.273 0.000 0.000 0.000 0.352 0.144 0.096 0.000
C 2.508 -0.703 0.868 0.000 0.000 0.000 -0.349 -0.057 0.048 0.000
Br 2.788 -2.625 0.956 0.000 0.000 0.000 -0.006 0.006 0.003 0.000
H 0.182 2.156 -0.999 0.000 0.000 0.000 -0.003 -0.009 0.014 0.000
H -1.262 1.373 -1.664 0.000 0.000 0.000 0.001 0.019 0.041 0.000
H -1.419 2.651 -0.437 0.000 0.000 0.000 0.000 0.037 -0.043 0.000
H -2.485 -1.024 1.122 0.000 0.000 0.000 0.015 0.003 -0.005 0.000
H -2.635 -0.467 -0.559 0.000 0.000 0.000 0.012 0.022 0.033 0.000
H -3.140 0.577 0.784 0.000 0.000 0.000 -0.033 -0.022 0.001 0.000
H -0.169 -0.893 -1.304 0.000 0.000 0.000 -2.087 -0.755 -5.793 0.000
H 0.082 -1.686 0.277 0.000 0.000 0.000 -0.225 0.830 -1.238 0.000
H 3.484 -0.241 0.778 0.000 0.000 0.000 -0.041 0.025 -0.050 0.000
H 2.009 -0.422 1.791 0.000 0.000 0.000 0.020 -0.009 0.015 0.000

Sum of the work: 0.609 eV. Energy above the relaxed shape: 0.558 eV

CC#C/C(COC)=N\O

18
positions, displacements, forces, work
C -2.608 2.188 0.372 0.000 0.000 0.000 0.004 -0.026 0.007 0.000
C -1.377 1.411 0.443 0.000 0.000 0.000 0.040 -0.025 0.000 0.000
C -0.361 0.761 0.512 0.000 0.000 0.000 -0.043 0.034 0.000 0.000
C 0.846 0.006 0.532 0.000 0.000 0.000 0.008 -0.072 0.034 0.000
C 1.688 -0.072 -0.716 0.000 0.000 0.000 -0.963 -3.273 1.006 0.000
O 0.983 -0.606 -1.811 0.000 0.000 0.000 -0.039 -0.103 -0.024 0.000
C 0.668 -1.973 -1.631 0.000 0.000 0.000 0.028 0.046 -0.004 0.000
N 1.284 -0.643 1.552 0.000 0.000 0.000 -0.022 0.008 0.005 0.000
O 0.450 -0.499 2.657 0.000 0.000 0.000 0.009 -0.005 0.010 0.000
H -2.384 3.242 0.221 0.000 0.000 0.000 0.002 0.019 0.000 0.000
H -3.180 2.085 1.292 0.000 0.000 0.000 0.003 0.003 -0.001 0.000
H -3.223 1.849 -0.459 0.000 0.000 0.000 -0.007 0.002 -0.006 0.000
H 2.577 -0.666 -0.485 0.000 0.000 0.000 -0.019 -0.059 0.025 0.000
H 1.965 0.850 -0.989 -0.024 -0.080 0.024 1.036 3.472 -1.041 0.164
H 1.574 -2.562 -1.468 0.000 0.000 0.000 -0.008 -0.003 -0.001 0.000
H 0.177 -2.304 -2.540 0.000 0.000 0.000 -0.011 -0.016 -0.019 0.000
H -0.004 -2.123 -0.783 0.000 0.000 0.000 -0.013 -0.003 0.010 0.000
H 0.902 -1.024 3.322 0.000 0.000 0.000 -0.005 0.002 -0.001 0.000

Sum of the work: 0.164 eV. Energy above the relaxed shape: 0.152 eV

CC(=O)CSCP(C)C

22
positions, displacements, forces, work
C -3.112 -1.240 1.904 0.054 0.021 0.161 -3.644 -0.702 -14.330 1.259
C -2.027 -0.310 1.623 -0.007 -0.008 0.062 2.720 -1.040 -0.584 0.023
O -2.164 0.861 1.429 0.021 -0.007 0.143 -0.171 1.008 -0.199 0.020
C -0.521 -0.960 1.591 0.107 -0.088 -0.104 -1.211 2.887 2.801 0.337
S -0.126 -1.571 0.016 0.023 0.006 -0.077 0.261 -4.620 1.881 0.083
C -0.079 -0.240 -0.898 -0.152 -0.194 -0.055 2.583 4.993 1.143 0.712
P 1.542 0.961 -0.422 -0.075 0.116 -0.063 1.107 -3.878 -0.178 0.261
C 1.336 2.245 -1.596 -0.155 0.005 -0.051 7.070 3.154 7.425 0.729
C 2.752 -0.257 -1.399 -0.078 -0.052 -0.151 3.161 5.715 16.715 1.534
H -3.136 -1.462 2.777 0.102 0.067 -0.021 -0.691 -2.833 10.698 0.242
H -4.224 -0.886 1.417 -0.129 -0.089 -0.007 3.181 -0.516 1.852 0.189
H -3.021 -2.370 1.197 -0.034 -0.194 0.016 0.296 3.356 2.255 0.313
H -0.553 -1.839 2.247 0.040 -0.143 -0.159 0.252 0.265 -0.026 0.012
H 0.149 -0.068 2.088 0.069 0.027 0.112 -1.153 -2.316 -1.534 0.157
H 0.317 -0.435 -1.813 0.215 -0.096 0.081 -0.244 -0.356 -3.053 0.133
H -0.770 0.487 -0.617 0.022 -0.113 0.069 -1.941 0.906 -0.895 0.103
H 2.419 2.956 -1.617 -0.002 0.150 -0.080 -2.799 -2.073 0.321 0.166
H 0.704 2.860 -1.146 0.016 -0.049 0.091 -3.232 2.944 1.082 0.049
H 1.252 2.018 -2.469 -0.045 0.124 0.093 -1.779 -2.524 -10.005 0.582
H 2.722 -0.386 -2.250 0.142 -0.078 0.056 -1.208 -2.210 -14.974 0.419
H 3.822 0.201 -1.130 -0.002 -0.031 0.030 -1.993 -0.442 -0.935 0.005
H 2.881 -1.094 -0.784 0.030 0.098 0.003 -0.567 -1.717 0.535 0.092

Sum of the work: 7.420 eV. Energy above the relaxed shape: 7.377 eV